## Calculated conformers (gas phase, atoms numbered as in the SMILES, hydrogens last, ±0.4 kJ/mol)

### CCc1nc2ccc(OC)cc2[nH]1

| conformer | shape | ΔE (kJ/mol) |
| --- | --- | --- |
| 1 | C1-C2-C3-N4 -19°; C7-C8-O9-C10 179° | 0.00 |
| 2 | C1-C2-C3-N4 89°; C7-C8-O9-C10 -180° | 0.89 |
| 3 | C1-C2-C3-N4 -6°; C7-C8-O9-C10 1° | 1.17 |
| 4 | C1-C2-C3-N4 -96°; C7-C8-O9-C10 -1° | 2.26 |

### CN(C)c1ccc2nc(C(N)=O)[nH]c2c1

| conformer | shape | ΔE (kJ/mol) |
| --- | --- | --- |
| 1 | C1-N2-C4-C5 24°; N8-C9-C10-N11 -1°; C9-C10-N11-H24 1° | 0.00 |
| 2 | C1-N2-C4-C5 60°; N8-C9-C10-N11 1°; C9-C10-N11-H24 -179° | 11.43 |